# Conformers, computed (isolated molecules, atoms numbered as in the SMILES, hydrogens last, ±0.004 eV)

## CO[C@]12CCC[C@@]1(Br)CCNC2

conformer: shape, relative energy (eV)
1: C1-O2-C3-C4 -53°; O2 on C3 axial; C4 on C3 equatorial; C6 on C7 axial; Br8 on C7 equatorial, 0.000
2: C1-O2-C3-C4 -76°; O2 on C3 equatorial; C4 on C3 axial; C6 on C7 equatorial; Br8 on C7 axial, 0.015
3: C1-O2-C3-C4 -77°; O2 on C3 equatorial; C4 on C3 axial; C6 on C7 equatorial; Br8 on C7 axial, 0.059
4: C1-O2-C3-C4 -148°; O2 on C3 equatorial; C4 on C3 axial; C6 on C7 equatorial; Br8 on C7 axial, 0.090
5: C1-O2-C3-C4 53°; O2 on C3 equatorial; C4 on C3 axial; C6 on C7 equatorial; Br8 on C7 axial, 0.116

## CO[C@]12CCC[C@]1([C@H](O)c1ccc(S(C)(=O)=O)c(C(=O)O)c1)CC2

1: C1-O2-C3-C4 -73°; C6-C7-C8-O9 44°; C7-C8-O9-H35 -71°; C7-C8-C10-C11 6°; C12-C13-S14-C15 103°, 0.000
2: C1-O2-C3-C4 -76°; C6-C7-C8-O9 -78°; C7-C8-O9-H35 43°; C7-C8-C10-C11 -97°; C12-C13-S14-C15 -103°, 0.018
3: C1-O2-C3-C4 -73°; C6-C7-C8-O9 34°; C7-C8-O9-H35 -174°; C7-C8-C10-C11 -102°; C12-C13-S14-C15 105°, 0.018
4: C1-O2-C3-C4 -74°; C6-C7-C8-O9 44°; C7-C8-O9-H35 -70°; C7-C8-C10-C11 -178°; C12-C13-S14-C15 -98°, 0.050
5: C1-O2-C3-C4 -75°; C6-C7-C8-O9 37°; C7-C8-O9-H35 71°; C7-C8-C10-C11 -177°; C12-C13-S14-C15 -103°, 0.076

## CO[C@]12CCC[C@]1([C@@H](O)c1ccc(S(C)(=O)=O)c(C(=O)O)c1)CC2

1: C1-O2-C3-C4 -76°; C6-C7-C8-O9 160°; C7-C8-O9-H35 178°; C7-C8-C10-C11 -86°; C12-C13-S14-C15 104°, 0.000
2: C1-O2-C3-C4 -76°; C6-C7-C8-O9 155°; C7-C8-O9-H35 77°; C7-C8-C10-C11 179°; C12-C13-S14-C15 -104°, 0.003
3: C1-O2-C3-C4 -77°; C6-C7-C8-O9 158°; C7-C8-O9-H35 178°; C7-C8-C10-C11 95°; C12-C13-S14-C15 103°, 0.010
4: C1-O2-C3-C4 -75°; C6-C7-C8-O9 156°; C7-C8-O9-H35 75°; C7-C8-C10-C11 177°; C12-C13-S14-C15 97°, 0.062
5: C1-O2-C3-C4 -77°; C6-C7-C8-O9 159°; C7-C8-O9-H35 180°; C7-C8-C10-C11 -87°; C12-C13-S14-C15 -97°, 0.064

## CO[C@]12CCC[C@@]1([C@H](O)c1ccc(S(C)(=O)=O)c(C(=O)O)c1)CC2

1: C1-O2-C3-C4 -65°; C6-C7-C8-O9 -174°; C7-C8-O9-H35 58°; C7-C8-C10-C11 -85°; C12-C13-S14-C15 -103°; hydrogen bond O9-H···O2 1.92 Å, 0.000
2: C1-O2-C3-C4 -65°; C6-C7-C8-O9 -173°; C7-C8-O9-H35 59°; C7-C8-C10-C11 -82°; C12-C13-S14-C15 104°; hydrogen bond O9-H···O2 1.90 Å, 0.016
3: C1-O2-C3-C4 -65°; C6-C7-C8-O9 -175°; C7-C8-O9-H35 59°; C7-C8-C10-C11 -85°; C12-C13-S14-C15 -119°; hydrogen bond O9-H···O2 1.92 Å; hydrogen bond O21-H···O16 1.74 Å, 0.046
4: C1-O2-C3-C4 -75°; C6-C7-C8-O9 -169°; C7-C8-O9-H35 61°; C7-C8-C10-C11 91°; C12-C13-S14-C15 96°; hydrogen bond O9-H···O2 1.94 Å, 0.194
5: C1-O2-C3-C4 -62°; C6-C7-C8-O9 72°; C7-C8-O9-H35 51°; C7-C8-C10-C11 -86°; C12-C13-S14-C15 -98°, 0.254